## Electron affinities of radicals, computed (gas phase, 298.15 K, ±2 kJ/mol)

radical	anion	electron affinity (kJ/mol)
CN(C)c1cccc2c1[N]C(Cl)=C2	CN(C)c1cccc2cc(Cl)[n-]c12	248.3